Calculated positions (Å) and forces (eV/Å, ±0.009), a distorted molecule. Atoms in the order of the SMILES, hydrogens last

# C[S@@](=O)[C@@H]1CC[C@H](C(N)=O)C1

Energy above the relaxed shape: 5.725 eV

{"atoms": ["C", "S", "O", "C", "C", "C", "C", "C", "N", "O", "C", "H", "H", "H", "H", "H", "H", "H", "H", "H", "H", "H", "H", "H"],
 "positions": [[-2.41, 1.758, -0.411], [-1.0, 1.332, -0.938], [0.138, 2.079, -0.171], [-1.239, -0.335, -0.602], [-1.089, -0.756, 0.803], [0.349, -0.696, 1.417], [1.142, -1.291, 0.126], [2.689, -0.682, 0.286], [2.692, 0.595, -0.199], [3.699, -1.291, 0.142], [0.27, -1.047, -1.06], [-3.557, 1.483, -0.882], [-2.573, 1.765, 0.625], [-2.651, 2.784, -0.719], [-1.983, -0.946, -1.06], [-1.566, -1.867, 0.897], [-1.786, 0.034, 1.609], [0.539, -1.019, 2.428], [0.667, 0.355, 1.512], [1.335, -2.336, 0.409], [3.6, 1.073, -0.109], [1.921, 1.213, -0.205], [0.936, -0.373, -1.9], [0.219, -2.009, -1.641]],
 "forces": [[-10.29, 4.257, 0.579], [6.393, 0.365, -4.26], [-2.471, -1.89, -0.469], [6.048, -3.663, 0.755], [-3.503, 0.03, 6.046], [-0.23, 1.194, -3.239], [2.261, -0.099, 5.317], [-3.557, 1.189, -5.115], [1.729, 1.363, 1.068], [1.719, -2.419, 1.894], [1.555, 1.278, -3.936], [3.543, -0.785, 0.763], [-0.001, -0.294, 1.596], [0.921, 0.482, 0.336], [-0.833, 0.76, -0.905], [1.145, 2.602, 0.05], [1.494, -2.507, -2.269], [-0.305, -1.267, -0.064], [-0.466, -0.108, -0.421], [-0.399, 0.035, -0.771], [-0.735, -0.527, -0.299], [-1.124, 0.41, 0.361], [-2.141, -1.285, 2.313], [-0.754, 0.874, 0.671]]}